Conformers, computed (isolated molecules, atoms numbered as in the SMILES, hydrogens last, machine-learned potential, ±0.1 kcal/mol):

**C[C@@H](OC1(C)CCC1)[Si](C)(C)C**

conformer: shape, energy above the lowest (kcal/mol)
1: C1-C2-O3-C4 -62°; C2-O3-C4-C5 -49°; C1-C2-Si9-C10 -63°, 0.00
2: C1-C2-O3-C4 -102°; C2-O3-C4-C5 66°; C1-C2-Si9-C10 -60°, 0.02
3: C1-C2-O3-C4 -102°; C2-O3-C4-C5 62°; C1-C2-Si9-C10 -64°, 1.04

**C[C@@H](O[C@@]1(CCCO)OCC[C@@H]1OCCl)C(F)F**

1: C1-C2-O3-C4 -155°; C2-O3-C4-C5 -134°; O3-C4-C5-C6 64°; C4-C5-C6-C7 -178°; C5-C6-C7-O8 60°, 0.00
2: C1-C2-O3-C4 -117°; C2-O3-C4-C5 -178°; O3-C4-C5-C6 56°; C4-C5-C6-C7 68°; C5-C6-C7-O8 -86°; hydrogen bond O8-H···O9 1.94 Å, 0.63
3: C1-C2-O3-C4 -87°; C2-O3-C4-C5 -61°; O3-C4-C5-C6 -50°; C4-C5-C6-C7 -82°; C5-C6-C7-O8 -61°, 1.84
4: C1-C2-O3-C4 -65°; C2-O3-C4-C5 -47°; O3-C4-C5-C6 175°; C4-C5-C6-C7 179°; C5-C6-C7-O8 61°, 3.06

**C[C@@H](O[C@@]1(CCCO)OCC[C@H]1OCCl)C(F)F**

1: C1-C2-O3-C4 -137°; C2-O3-C4-C5 -165°; O3-C4-C5-C6 53°; C4-C5-C6-C7 78°; C5-C6-C7-O8 -77°; hydrogen bond O8-H···O9 1.83 Å, 0.00
2: C1-C2-O3-C4 -144°; C2-O3-C4-C5 -167°; O3-C4-C5-C6 65°; C4-C5-C6-C7 -73°; C5-C6-C7-O8 -166°, 1.69
3: C1-C2-O3-C4 -125°; C2-O3-C4-C5 -66°; O3-C4-C5-C6 -178°; C4-C5-C6-C7 -172°; C5-C6-C7-O8 61°, 1.91
4: C1-C2-O3-C4 -141°; C2-O3-C4-C5 -171°; O3-C4-C5-C6 -59°; C4-C5-C6-C7 -164°; C5-C6-C7-O8 64°, 1.96
5: C1-C2-O3-C4 -128°; C2-O3-C4-C5 -69°; O3-C4-C5-C6 -62°; C4-C5-C6-C7 169°; C5-C6-C7-O8 61°, 2.56

**C[C@@H](O[C@]1(CCCO)OCC[C@H]1OCCl)C(F)F**

1: C1-C2-O3-C4 -160°; C2-O3-C4-C5 57°; O3-C4-C5-C6 53°; C4-C5-C6-C7 -176°; C5-C6-C7-O8 -60°, 0.00
2: C1-C2-O3-C4 -126°; C2-O3-C4-C5 65°; O3-C4-C5-C6 -172°; C4-C5-C6-C7 -175°; C5-C6-C7-O8 -62°, 2.47
3: C1-C2-O3-C4 -105°; C2-O3-C4-C5 162°; O3-C4-C5-C6 43°; C4-C5-C6-C7 -178°; C5-C6-C7-O8 -179°, 4.66
4: C1-C2-O3-C4 -111°; C2-O3-C4-C5 161°; O3-C4-C5-C6 -55°; C4-C5-C6-C7 -75°; C5-C6-C7-O8 79°; hydrogen bond O8-H···O9 1.83 Å, 5.31
5: C1-C2-O3-C4 -107°; C2-O3-C4-C5 168°; O3-C4-C5-C6 -77°; C4-C5-C6-C7 57°; C5-C6-C7-O8 51°; hydrogen bond O8-H···O3 2.10 Å, 7.03

**C[C@@H](O[C@@]1(CO)CC[C@@H]2SCCCC[C@H]2O1)/C(N)=C\C(N)=O**

1: C1-C2-O3-C4 -119°; C2-O3-C4-C5 74°; O3-C4-C5-O6 174°; C4-C5-O6-H29 -81°; C1-C2-C17-N18 -82°, 0.00
2: C1-C2-O3-C4 -141°; C2-O3-C4-C5 -56°; O3-C4-C5-O6 -68°; C4-C5-O6-H29 63°; C1-C2-C17-N18 -96°; O3 on C4 equatorial; C5 on C4 axial; S10 on C9 equatorial; C14 on C15 equatorial, 0.50
3: C1-C2-O3-C4 -140°; C2-O3-C4-C5 -56°; O3-C4-C5-O6 -67°; C4-C5-O6-H29 62°; C1-C2-C17-N18 -96°; O3 on C4 equatorial; C5 on C4 axial; S10 on C9 equatorial; C14 on C15 equatorial, 1.14
4: C1-C2-O3-C4 -139°; C2-O3-C4-C5 -62°; O3-C4-C5-O6 -65°; C4-C5-O6-H29 -32°; C1-C2-C17-N18 -85°; O3 on C4 equatorial; C5 on C4 axial; S10 on C9 equatorial; C14 on C15 equatorial; hydrogen bond O6-H···O16 2.10 Å, 1.16
5: C1-C2-O3-C4 -85°; C2-O3-C4-C5 160°; O3-C4-C5-O6 -59°; C4-C5-O6-H29 53°; C1-C2-C17-N18 93°; O3 on C4 equatorial; C5 on C4 axial; S10 on C9 equatorial; C14 on C15 equatorial; hydrogen bond O6-H···O22 2.13 Å, 5.83

**C[C@@H](O[C@@]1(CO)CC[C@H]2SCCCC[C@@H]2O1)/C(N)=C\C(N)=O**

1: C1-C2-O3-C4 -144°; C2-O3-C4-C5 -170°; O3-C4-C5-O6 -172°; C4-C5-O6-H29 53°; C1-C2-C17-N18 -86°; O3 on C4 axial; C5 on C4 equatorial; S10 on C9 equatorial; C14 on C15 equatorial, 0.00
2: C1-C2-O3-C4 -136°; C2-O3-C4-C5 173°; O3-C4-C5-O6 -172°; C4-C5-O6-H29 59°; C1-C2-C17-N18 -76°, 2.13
3: C1-C2-O3-C4 -164°; C2-O3-C4-C5 -86°; O3-C4-C5-O6 -53°; C4-C5-O6-H29 -48°; C1-C2-C17-N18 -73°; O3 on C4 axial; C5 on C4 equatorial; S10 on C9 equatorial; C14 on C15 equatorial; hydrogen bond N18-H···O6 2.20 Å, 2.18
4: C1-C2-O3-C4 -153°; C2-O3-C4-C5 75°; O3-C4-C5-O6 -177°; C4-C5-O6-H29 55°; C1-C2-C17-N18 98°; hydrogen bond N21-H···O3 1.87 Å, 5.20